Geometry (calculated, gas phase, Å, at the energy minimum)

CP(C)C(F)(F)OC(=O)c1nc(C#N)c(F)o1, C8H6F3N2O3P:

Rotational constants (GHz): 0.772, 0.223, 0.187

23
CP(C)C(F)(F)OC(=O)c1nc(C#N)c(F)o1
C -1.7402 -2.4288 0.2748
P -0.3271 -2.7705 1.3891
C -0.5039 -1.3937 2.5842
C 1.0096 -2.0011 0.3262
F 1.2068 -2.7475 -0.7765
F 2.1725 -1.9618 1.0032
O 0.6704 -0.6974 -0.0633
C 1.5278 0.0063 -0.8397
O 2.5813 -0.3451 -1.2700
C 0.9406 1.3450 -1.0928
N -0.1814 1.8344 -0.6864
C -0.2127 3.1160 -1.2214
C -1.2801 4.0323 -1.0334
N -2.1441 4.7883 -0.8903
C 0.9341 3.2891 -1.9266
F 1.4060 4.2776 -2.6122
O 1.6839 2.1895 -1.8655
H -2.6522 -2.7293 0.7893
H -1.8095 -1.3760 0.0066
H -1.6486 -3.0341 -0.6254
H 0.3997 -1.3166 3.1865
H -0.7020 -0.4426 2.0929
H -1.3311 -1.6340 3.2510

CCc1ncc(S(=O)(=O)Nc2cn[nH]c2)cn1, C9H11N5O2S:

Rotational constants (GHz): 0.608, 0.337, 0.249

28
CCc1ncc(S(=O)(=O)Nc2cn[nH]c2)cn1
C -3.8517 -1.0139 -0.3760
C -3.6374 0.1444 0.5990
C -2.1806 0.3063 0.8957
N -1.6737 -0.4530 1.8781
C -0.3661 -0.3531 2.0980
C 0.4362 0.4969 1.3474
S 2.1697 0.5751 1.6035
O 2.5922 1.8713 1.1945
O 2.4524 0.0407 2.8927
N 2.8191 -0.4941 0.5369
C 2.5888 -0.3111 -0.8436
C 1.7817 -1.0796 -1.7072
N 1.8057 -0.5951 -2.9433
N 2.6005 0.4835 -2.8628
C 3.1046 0.6961 -1.6297
C -0.1845 1.2569 0.3630
N -1.4909 1.1635 0.1308
H -3.3292 -0.8260 -1.3131
H -3.4765 -1.9434 0.0495
H -4.9105 -1.1393 -0.5938
H -4.0089 1.0715 0.1682
H -4.1610 -0.0537 1.5323
H 0.0553 -0.9487 2.8977
H 2.7662 -1.4428 0.8780
H 1.2053 -1.9613 -1.4829
H 2.7588 1.0306 -3.6879
H 3.7519 1.5195 -1.3900
H 0.3826 1.9586 -0.2347

C=C(C)C=C=CCC(=C)C, C10H14:

Rotational constants (GHz): 3.077, 0.576, 0.504

24
C=C(C)C=C=CCC(=C)C
C -0.0880 -3.3500 -2.3699
C 0.1138 -2.2321 -1.6595
C 1.0398 -2.1865 -0.4829
C -0.5879 -0.9973 -2.0235
C -0.4244 0.1542 -1.4082
C -0.2690 1.2998 -0.7977
C -1.0860 1.7533 0.3888
C -0.2223 2.0135 1.5963
C -0.0806 3.2418 2.0979
C 0.4701 0.8206 2.1828
H -0.7647 -3.3621 -3.2132
H 0.4202 -4.2702 -2.1200
H 1.8090 -1.4266 -0.6262
H 1.5211 -3.1497 -0.3310
H 0.4936 -1.9203 0.4231
H -1.2777 -1.0486 -2.8591
H 0.5017 1.9806 -1.1465
H -1.6232 2.6663 0.1268
H -1.8253 0.9839 0.6194
H -0.5906 4.0887 1.6594
H 0.5427 3.4267 2.9621
H 1.0766 1.0977 3.0421
H 1.1111 0.3439 1.4402
H -0.2599 0.0723 2.4986

COC/C=C/[C@@H](C=O)CC(=O)O, C8H12O4:

Rotational constants (GHz): 1.704, 0.376, 0.334

24
COC/C=C/[C@@H](C=O)CC(=O)O
C -0.5335 3.4055 1.0805
O -1.0048 3.5155 -0.2451
C -0.3107 2.6625 -1.1343
C -0.6468 1.2183 -0.9224
C 0.2583 0.2803 -0.6427
C -0.0541 -1.1787 -0.4618
C 0.5208 -1.9244 -1.6528
O 1.4906 -2.6374 -1.5916
C 0.5155 -1.7232 0.8366
C 0.0993 -3.1499 1.0676
O -0.7767 -3.7241 0.4757
O 0.8102 -3.7222 2.0562
H -1.0942 4.1186 1.6766
H -0.6846 2.4010 1.4831
H 0.5325 3.6478 1.1363
H 0.7716 2.8115 -1.0409
H -0.6143 2.9750 -2.1326
H -1.6970 0.9539 -0.9966
H 1.3057 0.5592 -0.5597
H -1.1367 -1.3183 -0.4890
H 0.0092 -1.7386 -2.6125
H 1.6033 -1.6760 0.8403
H 0.1618 -1.1335 1.6837
H 0.4744 -4.6228 2.1456